# Reaction enthalpies from bond strengths (calculated, gas phase, 298.15 K, bond dissociation enthalpies in kcal/mol, from a machine-learned potential, ±0.5 kcal/mol)

C1=CC(c2cccs2)CC1 + hydrogen peroxide, OO -> 2-hydroxythiophene, Oc1cccs1 + OC1C=CCC1; broken C-C in C1=CC(c2cccs2)CC1 92.5, O-O in hydrogen peroxide, OO 50.1; formed C-O in 2-hydroxythiophene, Oc1cccs1 110.6, C-O in OC1C=CCC1 80.4; ΔH 142.6 - 191.0 = -48.4 kcal/mol